Isomers (computed, gas phase, 298.15 K):

C7H10BrF3S (±0.9 kJ/mol)

isomer	relative enthalpy (kJ/mol)
CS[C@@H]1CCC[C@@]1(Br)C(F)(F)F	0.0
CS[C@@H]1CCC[C@]1(Br)C(F)(F)F	7.1

C9H8F3P (±1 kJ/mol)

isomer	relative enthalpy (kJ/mol)
FC(F)(F)c1ccc(/C=C\P)cc1	5.0
FC(F)(F)c1ccc(/C=C/P)cc1	0.0

C9H14O3S (±1 kJ/mol)

isomer	relative enthalpy (kJ/mol)
C[S@@](=O)[C@H]1COC(=O)[C@H]1C1CCC1	5.3
C[S@@](=O)[C@@H]1COC(=O)[C@@H]1C1CCC1	8.9
C[S@@](=O)[C@H]1COC(=O)[C@@H]1C1CCC1	0.0
C[S@@](=O)[C@@H]1COC(=O)[C@H]1C1CCC1	0.4

C13H13ClO (±3 kJ/mol)

isomer	relative enthalpy (kJ/mol)
CC#C[C@@H](CC=O)Cc1ccc(Cl)cc1	78.5
COc1ccc([C@H]2C=C[C@@H](Cl)C=C2)cc1	26.5
OC[C@H]1C=C[C@@H](c2ccc(Cl)cc2)C=C1	0.0
C=C(C)/C=C/[C@@H](C=O)c1ccc(Cl)cc1	25.0
CC(=O)C[C@@H]1C=C(c2ccc(Cl)cc2)C1	24.9
O=C=C(CC1CCC1)c1ccc(Cl)cc1	59.4
C=C/C=C(/C(=O)CCl)c1ccc(C)cc1	3.5
Clc1ccc(/C=C/[C@@H]2C[C@H]2[C@@H]2CO2)cc1	147.3

C6H13O3P (±0.8 kJ/mol)

isomer	relative enthalpy (kJ/mol)
CC(C)(C)/C=C/P(=O)(O)O	0.0
CC(C)(C)/C=C\P(=O)(O)O	22.8

C9H18N2O (±2 kJ/mol)

isomer	relative enthalpy (kJ/mol)
CN(C)CN(C=O)CC1CCC1	63.4
O[C@@H]1CNCC[C@@H]2CCNC[C@H]21	0.0
C=C(C)C/N=C(\CN(C)C)OC	113.8
C=C[C@@H](OC/C=C/CN)N(C)C	168.8